Computed reaction enthalpies from bond strengths (gas phase, 298.15 K, bond dissociation enthalpies in kJ/mol, ±1.9 kJ/mol)

ClCC1=NOCC1 + C (methane) → CC(Cl)C1=NOCC1 + [H][H] (hydrogen): ΔH 39.1 kJ/mol
  broken: C-H in ClCC1=NOCC1 355.1, C-H in C (methane) 438.0
  formed: C-C in CC(Cl)C1=NOCC1 318.6, H-H in [H][H] (hydrogen) 435.4